Conformers of CCNc1nc(CC(=O)O)ncc1C(N)=O, calculated (gas phase, atoms numbered as in the SMILES, hydrogens last, from a machine-learned potential, ±0.1 kcal/mol)

conformer  shape                                                                                                                                                         relative energy (kcal/mol)
1          C1-C2-N3-C4 -177°; C2-N3-C4-N5 1°; N5-C6-C7-C8 142°; C6-C7-C8-O9 -149°; C7-C8-O10-H25 -7°; hydrogen bond N3-H···O16 1.89 Å; hydrogen bond O10-H···N11 1.77 Å  0.00
2          C1-C2-N3-C4 179°; C2-N3-C4-N5 -1°; N5-C6-C7-C8 39°; C6-C7-C8-O9 149°; C7-C8-O10-H25 8°; hydrogen bond N3-H···O16 1.88 Å; hydrogen bond O10-H···N5 1.76 Å      0.29
3          C1-C2-N3-C4 -82°; C2-N3-C4-N5 -1°; N5-C6-C7-C8 -83°; C6-C7-C8-O9 -4°; C7-C8-O10-H25 179°; hydrogen bond N3-H···O16 1.89 Å                                     1.36
4          C1-C2-N3-C4 80°; C2-N3-C4-N5 2°; N5-C6-C7-C8 95°; C6-C7-C8-O9 -7°; C7-C8-O10-H25 179°; hydrogen bond N3-H···O16 1.89 Å                                        1.38
5          C1-C2-N3-C4 -175°; C2-N3-C4-N5 -1°; N5-C6-C7-C8 87°; C6-C7-C8-O9 -2°; C7-C8-O10-H25 -180°; hydrogen bond N3-H···O16 1.88 Å                                    1.83